A relaxed molecule, computed positions (Å). Atoms in the order of the SMILES, hydrogens last

| atom | x (Å) | y (Å) | z (Å) |
| --- | --- | --- | --- |
| C1 | -2.078 | 0.450 | 3.095 |
| C2 | -1.094 | -0.447 | 2.403 |
| O3 | -0.760 | -1.538 | 2.792 |
| O4 | -0.616 | 0.131 | 1.290 |
| C5 | 0.360 | -0.649 | 0.544 |
| C6 | 1.701 | -0.549 | 1.206 |
| C7 | 2.683 | 0.216 | 0.725 |
| C8 | 2.549 | 1.070 | -0.501 |
| C9 | 1.094 | 1.235 | -0.922 |
| C10 | 0.371 | -0.106 | -0.879 |
| C11 | -1.011 | -0.043 | -1.470 |
| C12 | -1.646 | -1.302 | -1.984 |
| C13 | -1.178 | -0.243 | -2.948 |
| H14 | -1.543 | 1.291 | 3.534 |
| H15 | -2.795 | 0.848 | 2.382 |
| H16 | -2.583 | -0.106 | 3.877 |
| H17 | 0.014 | -1.681 | 0.552 |
| H18 | 1.844 | -1.131 | 2.107 |
| H19 | 3.639 | 0.225 | 1.236 |
| H20 | 3.123 | 0.613 | -1.315 |
| H21 | 3.011 | 2.042 | -0.318 |
| H22 | 0.589 | 1.928 | -0.245 |
| H23 | 1.031 | 1.657 | -1.926 |
| H24 | 0.953 | -0.827 | -1.466 |
| H25 | -1.674 | 0.674 | -1.005 |
| H26 | -1.064 | -2.210 | -1.921 |
| H27 | -2.708 | -1.435 | -1.852 |
| H28 | -0.287 | -0.452 | -3.524 |
| H29 | -1.926 | 0.337 | -3.463 |

Bonds of each atom but hydrogen, with their lengths:
C1: C2 1.501, H14 1.089, H15 1.087, H16 1.084
C2: C1 1.501, O3 1.205, O4 1.342
O3: C2 1.205
O4: C2 1.342, C5 1.455
C5: O4 1.455, C6 1.499, C10 1.523, H17 1.088
C6: C5 1.499, C7 1.335, H18 1.082
C7: C6 1.335, C8 1.500, H19 1.084
C8: C7 1.500, C9 1.524, H20 1.096, H21 1.092
C9: C8 1.524, C10 1.524, H22 1.093, H23 1.091
C10: C5 1.523, C9 1.524, C11 1.504, H24 1.097
C11: C10 1.504, C12 1.501, C13 1.501, H25 1.082
C12: C11 1.501, C13 1.507, H26 1.080, H27 1.078
C13: C11 1.501, C12 1.507, H28 1.081, H29 1.078

Double bonds: C2=O3, C6=C7

SMILES: CC(=O)O[C@@H]1C=CCC[C@@H]1C1CC1